# Vibrations (computed, isolated molecules, harmonic)

## O=C(Cl)CCF, C3H4ClFO

Harmonic vibrations (cm^-1): 78, 101, 155, 316, 406, 460, 504, 769, 792, 997, 1085, 1087, 1098, 1234, 1315, 1331, 1438, 1468, 1528, 1839, 3070, 3083, 3113, 3143
Zero-point energy: 182 kJ/mol
Entropy at 298.15 K (vibrations below 60 cm^-1 counted as 60): 344.7 J/(mol K)
Rotational constants (GHz): 7.310, 1.289, 1.111

## O=C(Cl)CCO, C3H5ClO2

Harmonic vibrations (cm^-1): 61, 150, 229, 298, 436, 458, 469, 520, 715, 878, 939, 1009, 1065, 1104, 1212, 1252, 1378, 1403, 1427, 1444, 1512, 1828, 3038, 3061, 3109, 3118, 3824
Zero-point energy: 215 kJ/mol
Entropy at 298.15 K (vibrations below 60 cm^-1 counted as 60): 342.2 J/(mol K)
Rotational constants (GHz): 7.209, 1.517, 1.345

## O=C(Cl)COC(F)(F)F, C3H2ClF3O2

Harmonic vibrations (cm^-1): 49, 57, 80, 218, 258, 294, 446, 448, 478, 493, 610, 628, 677, 792, 870, 985, 1021, 1140, 1205, 1239, 1328, 1331, 1404, 1478, 1879, 3084, 3145
Zero-point energy: 153 kJ/mol
Entropy at 298.15 K (vibrations below 60 cm^-1 counted as 60): 392.4 J/(mol K)
Rotational constants (GHz): 3.322, 0.696, 0.656

## C#CCC(=O)CBr, C5H5BrO

Harmonic vibrations (cm^-1): 30, 71, 148, 165, 315, 352, 449, 483, 576, 650, 663, 671, 796, 911, 946, 984, 1120, 1196, 1231, 1284, 1314, 1455, 1462, 1777, 2182, 3057, 3113, 3124, 3198, 3463
Zero-point energy: 222 kJ/mol
Entropy at 298.15 K (vibrations below 60 cm^-1 counted as 60): 378.7 J/(mol K)
Rotational constants (GHz): 2.285, 1.213, 0.885

## C#CCC(=O)CC(C)C, C8H12O

Harmonic vibrations (cm^-1): 36, 55, 100, 112, 181, 230, 261, 294, 318, 343, 398, 420, 445, 515, 626, 648, 662, 804, 831, 857, 933, 944, 978, 986, 990, 1113, 1128, 1187, 1208, 1223, 1264, 1306, 1329, 1371, 1406, 1411, 1423, 1448, 1456, 1495, 1501, 1512, 1520, 1776, 2179, 3018, 3026, 3028, 3036, 3051, 3062, 3097, 3104, 3112, 3115, 3125, 3462
Zero-point energy: 469 kJ/mol
Entropy at 298.15 K (vibrations below 60 cm^-1 counted as 60): 424.1 J/(mol K)
Rotational constants (GHz): 2.556, 0.931, 0.748

## C#CCC(=O)CCC#N, C7H7NO

Harmonic vibrations (cm^-1): 31, 69, 80, 96, 159, 247, 312, 328, 364, 446, 499, 533, 615, 657, 670, 741, 831, 877, 958, 991, 1039, 1072, 1149, 1181, 1240, 1307, 1316, 1319, 1412, 1452, 1459, 1479, 1778, 2182, 2300, 3041, 3054, 3083, 3093, 3114, 3130, 3461
Zero-point energy: 318 kJ/mol
Entropy at 298.15 K (vibrations below 60 cm^-1 counted as 60): 412.3 J/(mol K)
Rotational constants (GHz): 2.562, 0.880, 0.670